**Calculated reaction thermochemistry (gas phase, 298.15 K, ±3 kJ/mol)**

| reaction | type | ΔH (kJ/mol) |
| --- | --- | --- |
| CNC(=O)CCCCS(C)(=O)=O + O (water) -> CS(=O)(=O)CCCCC(=O)O + CN (methylamine) | reverse of the condensation of the acid with methylamine | 28.4 |
| CS(=O)(=O)CCCCC(=O)O + O (water) -> CS(=O)(=O)CCCCC(=O)OO + [H][H] (hydrogen) | reverse of the reduction of the hydroperoxide with hydrogen | 326.8 |